Geometry and vibrations, computed (gas phase, Å, at the energy minimum):

CO[C@H]1NC(=O)[C@@H]1c1ccc(Cl)cc1, C10H10ClNO2

Vibrational wavenumbers, cm⁻¹: 23, 57, 63, 99, 116, 166, 193, 218, 240, 299, 346, 376, 406, 414, 444, 499, 525, 605, 623, 644, 716, 749, 759, 832, 852, 884, 953, 967, 974, 995, 1025, 1038, 1060, 1120, 1124, 1149, 1172, 1183, 1199, 1203, 1218, 1247, 1289, 1304, 1330, 1338, 1391, 1406, 1434, 1483, 1503, 1516, 1534, 1616, 1648, 1856, 3007, 3031, 3071, 3084, 3156, 3173, 3200, 3213, 3216, 3618
Zero-point energy: 485.6 kJ/mol
Entropy at 298.15 K (vibrations below 60 cm^-1 counted as 60): 478.1 J/(mol K)
Rotational constants (GHz): 1.319, 0.290, 0.245

24
CO[C@H]1NC(=O)[C@@H]1c1ccc(Cl)cc1 C10H10ClNO2
H -1.2385 4.0500 0.2247
H 0.1031 -4.2679 0.5833
H 0.1550 4.5158 -0.7690
C 1.5265 -0.7978 -0.3183
Cl 2.9319 -4.3734 0.7446
C -2.1911 0.1511 -0.1410
C 0.1443 -0.9924 -0.3232
H 0.4169 3.7320 0.8051
C -0.3649 -2.2476 0.0018
C -0.7555 0.1468 -0.6971
C -0.5940 1.4789 0.0663
H -2.5702 1.8715 1.0998
C 2.3915 -1.8323 0.0102
C 1.8618 -3.0755 0.3329
H -0.7434 0.3400 -1.7702
H 0.0554 1.4329 0.9458
C 0.4924 -3.2932 0.3311
O -3.1127 -0.6188 -0.1276
O -0.2249 2.5310 -0.7590
N -2.0152 1.3978 0.4064
H -1.4338 -2.4080 -0.0028
H 3.4609 -1.6846 0.0132
H 1.9309 0.1724 -0.5788
C -0.2265 3.7714 -0.0783

C/C(=C/c1ccc(C)cc1)c1ccco1, C14H14O

Vibrational wavenumbers, cm⁻¹: 21, 27, 37, 66, 108, 137, 182, 194, 219, 293, 300, 336, 397, 413, 449, 496, 533, 590, 605, 608, 652, 700, 724, 747, 784, 814, 829, 845, 854, 878, 885, 900, 926, 966, 986, 1007, 1025, 1038, 1041, 1064, 1069, 1099, 1123, 1132, 1187, 1201, 1236, 1239, 1249, 1267, 1311, 1339, 1380, 1413, 1417, 1421, 1436, 1485, 1497, 1498, 1501, 1533, 1552, 1611, 1620, 1661, 1690, 3037, 3042, 3104, 3108, 3127, 3134, 3144, 3167, 3170, 3184, 3193, 3260, 3272, 3291
Zero-point energy: 628.5 kJ/mol
Entropy at 298.15 K (vibrations below 60 cm^-1 counted as 60): 492.3 J/(mol K)
Rotational constants (GHz): 1.170, 0.359, 0.297

29
C/C(=C/c1ccc(C)cc1)c1ccco1 C14H14O
C 1.9055 2.1848 1.0878
C -0.0359 2.1991 -0.3611
H 3.3318 2.1695 2.6943
H -1.7194 -4.7204 0.7345
C 0.2018 0.8794 -0.7490
C -1.2850 -2.7263 1.6455
H 3.5964 3.4410 1.5076
H 0.5842 3.8569 0.8457
H -0.8719 0.7741 -2.6396
C 2.1537 0.8727 0.6825
C -1.2822 -1.7665 -0.3781
C -2.1230 -1.5303 -2.7289
H -1.2272 -2.8921 2.7062
C -0.6900 0.2225 -1.7233
O -1.5455 -3.1019 -0.5371
H -0.9161 -0.5247 1.3708
C -1.5354 -3.6629 0.6976
H -0.8918 2.7243 -0.7652
C 2.8281 2.8839 2.0457
C -1.1227 -1.4913 0.9487
H 1.5294 -0.7887 -0.5198
H -1.7142 -2.4829 -3.0641
H -3.1486 -1.7177 -2.4107
C 1.3199 0.2297 -0.2220
H -2.1330 -0.8407 -3.5695
C -1.3054 -0.9677 -1.5994
H 3.0132 0.3481 1.0802
C 0.7980 2.8375 0.5499
H 2.2853 3.5907 2.6709